Reaction thermochemistry, computed (gas phase, 298.15 K, ±1.3 to 4 kJ/mol):

reaction	reaction enthalpy (kJ/mol)	ΔG (kJ/mol)	log10 K
O=CC1CCCNC1 + methanol, CO = COC(O)C1CCCNC1	-43.2	11.4	-2.0
O=CC1CCCNC1 + methane, C = formaldehyde, C=O + CC1CCCNC1	45.4	40.2	-7.0
O=CC1CCCNC1 + hydrogen peroxide, OO = O=C(O)C1CCCNC1 + water, O	-369.3	-363.8	63.7
O=CC1CCCNC1 + methylamine, CN = CN=CC1CCCNC1 + water, O	-19.1	-14.4	2.5
C=CC(O)[Si](C)(C)C + hydrogen, [H][H] = CCC(O)[Si](C)(C)C	-118.3	-83.2	14.6
C=CC(O)[Si](C)(C)C + bromine, BrBr = C[Si](C)(C)C(O)C(Br)CBr	-117.5	-66.2	11.6
C=CC(O)[Si](C)(C)C + hydrogen bromide, Br = C[Si](C)(C)C(O)CCBr	-65.6	-20.8	3.6
C=CC(O)[Si](C)(C)C + methane, C = propene, C=CC + C[Si](C)(C)CO	28.1	17.3	-3.0
C=CP + hydrogen bromide, Br = PCCBr	-77.5	-34.1	6.0
C=CP + hydrogen, [H][H] = CCP	-130.8	-94.7	16.6
C=CP + water, O = OCCP	-40.8	4.5	-0.8
C=CP + bromine, BrBr = PC(Br)CBr	-115.3	-69.4	12.2
CN(CC(C)(C)C)C(=O)CCc1ccccc1 + chlorine, ClCl = CC(C)(C)CN(CCl)C(=O)CCc1ccccc1 + hydrogen chloride, Cl	-130.4	-127.0	22.2
CN(CC(C)(C)C)C(=O)CCc1ccccc1 + nitric acid, O[N+](=O)[O-] = CN(CC(C)(C)C)C(=O)CCc1ccc([N+](=O)[O-])cc1 + water, O	-131.6	-123.1	21.6
CN(CC(C)(C)C)C(=O)CCc1ccccc1 + nitric acid, O[N+](=O)[O-] = CN(CC(C)(C)C)C(=O)CCc1cccc([N+](=O)[O-])c1 + water, O	-133.0	-125.2	21.9
CN(CC(C)(C)C)C(=O)CCc1ccccc1 + chlorine, ClCl = CN(CC(C)(C)C)C(=O)CCc1ccccc1Cl + hydrogen chloride, Cl	-129.1	-124.3	21.8
CCCN(C=O)Cc1ccc(Cl)cc1 + chlorine, ClCl = CCCN(C=O)Cc1ccc(Cl)cc1Cl + hydrogen chloride, Cl	-121.7	-118.0	20.7
CCCN(C=O)Cc1ccc(Cl)cc1 + nitric acid, O[N+](=O)[O-] = CCCN(C=O)Cc1ccc(Cl)cc1[N+](=O)[O-] + water, O	-112.0	-105.0	18.4
CCCN(C=O)Cc1ccc(Cl)cc1 + chlorine, ClCl = O=CN(CCCCl)Cc1ccc(Cl)cc1 + hydrogen chloride, Cl	-118.1	-114.5	20.1
CCCN(C=O)Cc1ccc(Cl)cc1 + chlorine, ClCl = CCCN(C=O)Cc1ccc(Cl)c(Cl)c1 + hydrogen chloride, Cl	-114.6	-111.0	19.5
C=CCOC(=O)C(O)OC + water, O = COC(O)C(=O)OCC(C)O	-56.9	-8.4	1.5
C=CCOC(=O)C(O)OC + hydrogen, [H][H] = CCCOC(=O)C(O)OC	-134.2	-96.2	16.9
C=CCOC(=O)C(O)OC = C=CCOC(=O)C(=O)OC + hydrogen, [H][H]	36.8	1.2	-0.2
C=CCOC(=O)C(O)OC + methane, C = ethylene, C=C + CCOC(=O)C(O)OC	13.3	9.8	-1.7